Calculated geometry (gas phase, Å, at the energy minimum)

O=C[C@H]1CC[C@@H](C=O)[C@@H](c2ccccc2)C1, C14H16O2

Rotational constants (GHz): 0.858, 0.346, 0.293

32
O=C[C@H]1CC[C@@H](C=O)[C@@H](c2ccccc2)C1 C14H16O2
H 1.2954 1.2863 -3.4839
C 0.6761 3.2726 -1.7523
C -0.5097 -0.0770 -0.2558
O 0.8891 3.9647 -0.7867
H -2.4903 -3.2383 2.5234
H -0.1888 -0.6053 -2.9925
H 1.4886 -1.1370 -2.8988
C 0.2069 1.8438 -1.6954
H -1.9179 -2.2932 0.3264
H -0.6932 2.0169 0.2543
C 0.7387 -0.5068 -2.4224
H 0.8364 3.6716 -2.7719
C -1.5906 -1.7887 1.2276
C 0.0028 1.3602 -0.2685
C -0.8542 -0.6053 1.1219
H 0.0365 -2.0006 -1.0368
C -1.9172 -2.3235 2.4664
C -1.5129 -1.6781 3.6314
H 1.6298 -1.4591 0.8436
H -0.4739 0.0154 4.4392
C 1.7624 -1.1822 -0.2165
H 0.1014 0.9563 2.2505
O 2.8709 -1.0665 -0.6844
H -1.7668 -2.0894 4.5979
C -0.4606 0.0345 2.2959
H -0.7508 1.8153 -2.2335
H -1.4345 -0.1007 -0.8435
H 2.1789 1.0284 -1.9855
H 0.9569 1.4345 0.2613
C 1.1947 0.9489 -2.4507
C 0.4836 -0.9998 -1.0019
C -0.7875 -0.4979 3.5410

O=[N+]([O-])[C@H]1C[C@H](C(F)(F)F)CC[C@H]1S, C7H10F3NO2S

Rotational constants (GHz): 1.095, 0.374, 0.322

24
O=[N+]([O-])[C@H]1C[C@H](C(F)(F)F)CC[C@H]1S C7H10F3NO2S
H 1.6409 0.7217 -1.4489
H -2.1004 0.9734 -1.0226
C -1.1013 0.5422 -0.9855
F -3.3336 -1.1651 -0.3852
C 1.3145 1.0293 -0.4507
C -2.0976 -1.6748 -0.3768
H 0.3678 -2.1033 0.7096
H 1.9509 2.6312 1.1642
N 1.3333 0.0113 1.8607
C -0.0922 1.6089 -0.5708
H 2.3901 -0.6995 0.2591
F -1.8770 -2.1948 -1.5938
H -0.0690 2.4117 -1.3064
C -1.0692 -0.6324 -0.0112
S 2.5534 2.2653 0.0257
C 0.3219 -1.2609 0.0202
O 2.0601 -0.6572 2.5730
H -0.3861 2.0447 0.3821
C 1.4090 -0.2499 0.3803
O 0.5285 0.8433 2.2627
H 0.5604 -1.6416 -0.9750
H -1.3420 -0.2854 0.9877
F -2.0963 -2.6950 0.4903
H -0.8662 0.1769 -1.9886